Vibrations of C1CCN[C@@H]2CSCC[C@H]2CC1, C10H19NS, calculated (isolated molecules, harmonic):

Frequencies (harmonic, cm-1): 66, 107, 171, 182, 230, 252, 268, 281, 338, 350, 357, 403, 428, 483, 495, 523, 571, 696, 751, 764, 787, 792, 811, 843, 870, 873, 929, 936, 972, 1013, 1027, 1038, 1053, 1081, 1090, 1122, 1127, 1131, 1154, 1191, 1195, 1218, 1223, 1258, 1270, 1292, 1293, 1310, 1323, 1328, 1342, 1365, 1374, 1382, 1384, 1398, 1400, 1408, 1425, 1466, 1473, 1479, 1483, 1487, 1492, 1505, 1509, 1519, 2974, 3003, 3012, 3016, 3023, 3028, 3031, 3032, 3037, 3043, 3055, 3057, 3068, 3077, 3080, 3084, 3094, 3104, 3546
Zero-point energy: 745 kJ/mol
Entropy at 298.15 K (vibrations below 60 cm^-1 counted as 60): 431.5 J/(mol K)
Rotational constants (GHz): 1.447, 0.572, 0.462